**Reaction energies, calculated (gas phase, 298.15 K, from a machine-learned potential, ±0.03 eV)**

reaction: type, reaction enthalpy (eV)
- C=CC1CC(Cc2ccccc2)CCC1=O + NO → C=CC1CC(Cc2ccccc2)CCC1=NO + O: oxime formation, -0.461
- C=CC1CC(Cc2ccccc2)CCC1=O + Br → CC(Br)C1CC(Cc2ccccc2)CCC1=O: addition of hydrogen bromide to the C=C bond, -0.831
- C=CC1CC(N)CCC1=O + NO → C=CC1CC(N)CCC1=NO + O: oxime formation, -0.451
- C=CC1CC(N)CCC1=O + [H][H] → CCC1CC(N)CCC1=O: hydrogenation of the C=C bond, -1.340
- C=CC1CC(OC)CCC1=O + C#N → C=CC1CC(OC)CCC1(O)C#N: addition of hydrogen cyanide to the carbonyl group, -0.677
- C=CC1CC(OC)CCC1=O + CO → C=CC1CC(OC)CCC1(O)OC: addition of methanol to the carbonyl group, -0.531
- C=CC1CC(c2ccccc2)CCC1=O + O → O=C1CCC(c2ccccc2)CC1CCO: addition of water to the C=C bond, -0.466
- C=CC1CC(c2ccccc2)CCC1=O + ClCl → C=CC1C(=O)CCC(c2ccccc2)C1Cl + Cl: chlorination of a saturated carbon, -1.278
- C=CC1CCC(=O)C(Br)C1 + C#N → C=CC1CCC(O)(C#N)C(Br)C1: addition of hydrogen cyanide to the carbonyl group, -0.607
- C=CC1CCC(=O)C(Br)C1 + O → C=CC1CCC(O)(O)C(Br)C1: hydration of the carbonyl group, -0.382
- C=CC1CCC(=O)C(C#N)C1 + ClCl → C=CC1CC(Cl)C(=O)C(C#N)C1 + Cl: chlorination of a saturated carbon, -1.173
- C=CC1CCC(=O)C(C#N)C1 + BrBr → N#CC1CC(C(Br)CBr)CCC1=O: addition of bromine to the C=C bond, -1.211
- C=CC1CCC(=O)C(C(=O)O)C1 + ClCl → C=CC1CC(Cl)C(=O)C(C(=O)O)C1 + Cl: chlorination of a saturated carbon, -1.214
- C=CC1CCC(=O)C(C(=O)O)C1 + CO → C=CC1CCC(O)(OC)C(C(=O)O)C1: addition of methanol to the carbonyl group, -0.620
- C=CC1CCC(=O)C(C(=O)OC)C1 + BrBr → COC(=O)C1CC(C(Br)CBr)CCC1=O: addition of bromine to the C=C bond, -1.155
- C=CC1CCC(=O)C(C(=O)OC)C1 + Br → COC(=O)C1CC(CCBr)CCC1=O: addition of hydrogen bromide to the C=C bond, -0.749
- C=CC1CCC(=O)C(C(C)(C)C)C1 + Cl → CC(C)(C)C1CC(CCCl)CCC1=O: addition of hydrogen chloride to the C=C bond, -0.645
- C=CC1CCC(=O)C(C(C)(C)C)C1 + C=CC=C → CC(C)(C)C1CC(C2CC=CCC2)CCC1=O: Diels-Alder reaction with 1,3-butadiene, -1.656
- C=CC1CCC(=O)C(C(C)C)C1 + Cl → CC(C)C1CC(C(C)Cl)CCC1=O: addition of hydrogen chloride to the C=C bond, -0.740
- C=CC1CCC(=O)C(C(C)C)C1 + O → CC(C)C1CC(CCO)CCC1=O: addition of water to the C=C bond, -0.359
- C=CC1CCC(=O)C(C=O)C1 + O → C=CC1CCC(=O)C(C(O)O)C1: hydration of the carbonyl group, -0.424
- C=CC1CCC(=O)C(C=O)C1 + C → C=C + CC1CCC(=O)C(C=O)C1: exchange of groups with methane, 0.194
- C=CC1CCC(=O)C(CN)C1 + BrBr → NCC1CC(C(Br)CBr)CCC1=O: addition of bromine to the C=C bond, -1.211
- C=CC1CCC(=O)C(CN)C1 + C#N → C=CC1CCC(O)(C#N)C(CN)C1: addition of hydrogen cyanide to the carbonyl group, -0.548